Calculated geometry and vibrations of NC(=O)NCc1nnc(Cl)c(C(=O)OC(N)=O)n1, C7H7ClN6O4 (gas phase, Å, at the energy minimum)

Vibrational wavenumbers, cm⁻¹: 37, 46, 56, 78, 89, 96, 112, 145, 165, 193, 219, 269, 280, 338, 352, 376, 385, 402, 446, 449, 479, 506, 515, 539, 558, 592, 605, 635, 640, 675, 708, 748, 766, 792, 803, 832, 897, 928, 996, 1022, 1074, 1098, 1121, 1158, 1162, 1188, 1234, 1278, 1342, 1367, 1401, 1416, 1454, 1473, 1503, 1555, 1567, 1644, 1648, 1752, 1839, 1842, 3075, 3125, 3500, 3602, 3642, 3698, 3725
Zero-point energy: 4.603 eV
Entropy at 298.15 K (vibrations below 60 cm^-1 counted as 60): 546.6 J/(mol K)
Rotational constants (GHz): 0.588, 0.343, 0.260

25
NC(=O)NCc1nnc(Cl)c(C(=O)OC(N)=O)n1
N 1.355 0.399 1.854
C 0.273 1.058 -1.964
C -0.810 -0.608 1.273
N 1.252 1.943 -1.751
C 2.155 -0.117 0.860
C -1.838 0.002 -0.634
H 0.447 -1.194 2.881
N -1.069 0.350 0.372
O -0.955 1.719 -2.093
H 2.106 1.567 -1.356
N -2.114 -2.185 0.250
Cl -3.408 -1.789 -1.951
H 0.992 2.882 -1.513
O 2.899 0.605 0.209
N -1.278 -1.846 1.237
C -2.393 -1.291 -0.675
H 1.360 -2.023 1.049
O 0.364 -0.135 -2.086
N 2.114 -1.467 0.690
C -2.069 1.052 -1.689
H 1.316 1.402 1.806
H 2.559 -1.796 -0.148
C 0.181 -0.275 2.362
O -3.153 1.367 -2.072
H -0.288 0.383 3.092